Geometry and vibrations, computed (isolated molecules, Å, at the energy minimum)

Sc1cccc(-c2ccco2)c1, C10H8OS

20
Sc1cccc(-c2ccco2)c1
C 1.193 -0.608 -0.096
C -0.781 -2.376 -0.921
H 1.956 0.086 0.227
H -1.548 -3.066 -1.243
C -1.697 1.782 0.484
S 3.214 -2.439 -0.583
C -0.144 -0.210 -0.077
C -0.049 3.134 1.118
H -2.172 -0.808 -0.482
H 0.634 3.894 1.450
C 1.541 -1.885 -0.530
H -2.668 1.385 0.250
C 0.551 -2.774 -0.945
C -1.134 -1.106 -0.493
C -1.395 3.090 0.973
H 3.763 -1.297 -0.158
O 0.510 1.951 0.755
H 0.819 -3.766 -1.283
C -0.507 1.128 0.367
H -2.086 3.886 1.186

Frequencies (harmonic, cm-1): 28, 100, 108, 116, 182, 264, 269, 345, 397, 438, 476, 550, 604, 669, 682, 696, 746, 773, 795, 816, 879, 894, 900, 905, 928, 942, 988, 1013, 1033, 1073, 1104, 1116, 1143, 1189, 1194, 1256, 1298, 1317, 1350, 1414, 1448, 1513, 1542, 1615, 1625, 1653, 2719, 3184, 3195, 3200, 3208, 3260, 3270, 3292
Zero-point energy: 93.9 kcal/mol
Entropy at 298.15 K (vibrations below 60 cm^-1 counted as 60): 421.7 J/(mol K)
Rotational constants (GHz): 1.878, 0.463, 0.372

[SiH3]c1cccc(C2CCC2)c1, C10H14Si

25
[SiH3]c1cccc(C2CCC2)c1
C -1.730 1.284 1.611
C -2.656 -0.178 0.347
C -0.039 0.996 -1.092
H -0.876 1.668 -1.234
H -3.970 1.416 1.284
C -1.220 0.004 0.901
H -1.028 -0.766 1.651
H -1.598 2.154 0.968
H -3.041 -1.192 0.265
C 1.035 -0.774 0.111
C -3.162 0.720 1.496
C 1.040 1.055 -1.964
H -1.331 1.506 2.598
H 4.225 -2.168 -1.792
H 1.036 1.767 -2.778
H -3.421 0.127 2.371
H -2.759 0.323 -0.616
C -0.057 0.079 -0.039
C 2.136 -0.733 -0.753
Si 3.590 -1.867 -0.494
H 3.129 -3.119 0.140
H 1.019 -1.494 0.922
C 2.121 0.196 -1.798
H 4.603 -1.250 0.386
H 2.952 0.248 -2.490

Frequencies (harmonic, cm-1): 8, 36, 101, 119, 151, 162, 268, 305, 333, 402, 420, 536, 543, 653, 666, 679, 708, 724, 778, 787, 811, 907, 916, 929, 935, 938, 947, 956, 958, 973, 998, 1013, 1032, 1042, 1103, 1127, 1154, 1196, 1204, 1235, 1254, 1254, 1260, 1273, 1285, 1301, 1349, 1368, 1453, 1485, 1493, 1516, 1519, 1621, 1640, 2244, 2250, 2254, 3054, 3061, 3065, 3069, 3117, 3123, 3136, 3148, 3166, 3173, 3196
Zero-point energy: 129.9 kcal/mol
Entropy at 298.15 K (vibrations below 60 cm^-1 counted as 60): 436.3 J/(mol K)
Rotational constants (GHz): 2.242, 0.475, 0.419

c1cc(-c2ccco2)cc([C@@H]2CO2)c1, C12H10O2

24
c1cc(-c2ccco2)cc([C@@H]2CO2)c1
C -1.787 -0.393 0.617
O 3.126 -1.423 -0.427
C -3.896 -0.706 1.119
H 2.497 2.600 -0.428
C -1.961 -1.739 0.750
C -0.706 1.829 0.379
C -3.337 -1.940 1.076
H 0.665 -1.242 -0.091
H -4.889 -0.352 1.319
H -1.640 2.298 0.651
H 2.093 -1.304 -2.279
C 1.702 0.608 -0.315
H 0.353 3.678 0.174
C 0.417 2.601 0.110
H -3.838 -2.873 1.258
C 1.621 1.997 -0.229
C 3.023 -1.031 -1.795
C -0.629 0.435 0.311
C 2.978 -0.033 -0.721
O -2.969 0.248 0.843
H 3.926 -1.156 -2.378
H -1.201 -2.492 0.642
H 3.872 0.553 -0.544
C 0.581 -0.165 -0.041

Frequencies (harmonic, cm-1): 33, 59, 96, 101, 153, 201, 272, 341, 344, 402, 443, 466, 587, 593, 606, 678, 693, 707, 747, 803, 813, 823, 864, 880, 900, 905, 918, 925, 946, 996, 1014, 1017, 1034, 1078, 1101, 1108, 1116, 1155, 1174, 1186, 1188, 1220, 1256, 1281, 1298, 1320, 1347, 1410, 1433, 1487, 1506, 1528, 1547, 1617, 1647, 1662, 3107, 3138, 3178, 3193, 3197, 3206, 3215, 3259, 3270, 3293
Zero-point energy: 118.8 kcal/mol
Entropy at 298.15 K (vibrations below 60 cm^-1 counted as 60): 442.4 J/(mol K)
Rotational constants (GHz): 1.384, 0.419, 0.329

c1cc(-c2cccs2)cc(C2CCC2)c1, C14H14S

29
c1cc(-c2cccs2)cc(C2CCC2)c1
H -6.114 -1.627 0.867
C 0.900 1.496 0.920
C -3.218 -1.210 -0.782
H -2.589 -1.355 -1.647
H 3.483 -1.479 0.715
H 1.830 -1.098 -1.085
C -5.128 -1.376 0.517
C 0.847 0.351 0.121
H -5.022 -2.325 -1.417
C -0.382 -0.278 -0.057
C -4.535 -1.728 -0.662
S -4.088 -0.421 1.483
C 2.083 -0.197 -0.523
H 4.482 -0.847 -1.499
H -2.370 1.767 1.773
H -0.199 2.881 2.131
H 3.409 0.236 1.161
H 2.778 0.713 -2.480
C -1.552 0.214 0.531
C 2.961 0.725 -1.408
C 3.346 -0.470 0.333
H 2.920 1.753 -1.050
C 4.206 -0.008 -0.863
C -0.251 1.992 1.517
C -1.474 1.361 1.323
C -2.829 -0.470 0.306
H -0.429 -1.183 -0.650
H 5.092 0.585 -0.653
H 1.844 2.001 1.081

Frequencies (harmonic, cm-1): 30, 39, 79, 101, 127, 133, 224, 259, 273, 313, 357, 410, 456, 507, 548, 574, 623, 635, 657, 703, 706, 710, 758, 769, 786, 807, 843, 869, 896, 905, 915, 920, 927, 940, 955, 993, 1006, 1016, 1042, 1043, 1071, 1100, 1107, 1138, 1190, 1206, 1209, 1240, 1250, 1255, 1261, 1272, 1285, 1297, 1312, 1347, 1367, 1394, 1466, 1482, 1484, 1492, 1519, 1520, 1575, 1632, 1651, 3054, 3062, 3065, 3070, 3116, 3122, 3135, 3171, 3173, 3181, 3199, 3210, 3225, 3255
Zero-point energy: 150.1 kcal/mol
Entropy at 298.15 K (vibrations below 60 cm^-1 counted as 60): 474.0 J/(mol K)
Rotational constants (GHz): 1.473, 0.247, 0.221